## Geometry (computed, isolated molecules, Å, at the energy minimum)

### FC[C@H](F)Cc1ccco1, C7H8F2O

18
FC[C@H](F)Cc1ccco1
C -0.002 2.652 -0.549
H 1.711 -0.918 0.562
C 0.755 1.658 0.154
H -1.284 2.315 -2.346
F 0.313 -3.113 0.247
H 1.374 1.796 1.023
H -1.399 -0.488 1.260
C -0.865 -1.428 1.400
C -0.622 2.002 -1.561
H -0.071 3.702 -0.329
H 1.464 -1.319 -1.140
H -1.556 -2.211 1.705
O -0.307 0.677 -1.543
C -0.175 -1.819 0.120
C 0.540 0.484 -0.489
F 0.058 -1.251 2.415
C 0.986 -0.910 -0.249
H -0.921 -1.828 -0.678

Rotational constants (GHz): 2.641, 0.811, 0.712

### CC(C)[C@H]1CCC[C@H](CCS)CC1, C12H24S

37
CC(C)[C@H]1CCC[C@H](CCS)CC1
C -0.185 4.016 0.169
H -0.771 4.865 0.522
H -2.173 3.311 1.929
S -0.124 -4.259 1.763
H 2.854 0.263 0.267
C -0.624 -0.815 -1.443
H 0.163 4.242 -0.839
C -0.060 -3.183 -0.838
H 0.688 3.932 0.816
H -1.914 0.896 -1.570
C 1.870 0.136 -0.187
H 0.244 1.909 -1.307
H 1.382 1.896 0.937
H 0.067 -0.564 -2.254
H -1.118 -3.433 -0.938
H 0.297 -3.060 2.178
H 2.153 -1.852 -0.936
H 0.451 -5.200 -0.290
H -2.140 1.572 1.659
C -1.544 2.483 1.601
C 0.593 -4.192 0.096
C -0.254 1.542 -0.401
H -1.886 2.907 -0.459
H 1.666 -4.030 0.181
H -0.476 -1.603 0.524
H -1.437 -1.382 -1.903
H 1.971 0.482 -1.218
C 1.539 -1.357 -0.177
C 0.069 -1.720 -0.418
C 0.855 1.033 0.526
C -1.231 0.452 -0.841
H -0.722 2.394 2.312
C -1.021 2.740 0.191
H 0.422 0.506 1.380
H -1.847 0.153 0.012
H 1.849 -1.778 0.783
H 0.394 -3.300 -1.829

Rotational constants (GHz): 1.281, 0.301, 0.290